A distorted molecule, calculated positions (Å) and forces (meV/Å, ±9). Atoms in the order of the SMILES, hydrogens last

O=C(O)[C@@H](S)NC1CC1

Energy above the relaxed shape: 7827 meV

atom x y z Fx Fy Fz
O1 -2.717 0.145 0.973 -13594 23156 15613
C2 -2.329 -0.647 0.498 17305 -21945 -17907
O3 -2.689 -1.942 0.234 -269 1066 825
C4 -0.759 -0.403 -0.354 -10845 -2769 -3354
S5 -1.413 0.353 -1.938 409 -277 -1024
N6 -0.104 0.280 0.441 6815 9515 4528
C7 1.201 0.791 -0.317 -173 -7238 10553
C8 2.226 0.897 0.797 3744 1969 -14674
C9 2.250 -0.421 -0.093 161 5648 -3062
H10 -3.372 -1.884 0.879 -2067 -1770 761
H11 -0.625 -1.390 -0.585 1645 -2279 -673
H12 -2.134 1.375 -1.470 15 -11 458
H13 -0.563 1.277 0.863 898 -3774 -1578
H14 1.161 1.333 -1.100 -387 3701 -5204
H15 2.233 0.767 1.689 -1151 -1315 10581
H16 3.058 1.603 0.410 -1154 -1114 1140
H17 2.799 -0.601 -1.046 334 441 1374
H18 1.874 -1.237 0.332 -1686 -3002 1645

Bond to hydrogen, length, relaxed length, force on H away from its neighbour:
O3–H10 0.941 0.966 1912
C4–H11 1.022 1.086 2568
S5–H12 1.335 1.339 144
N6–H13 1.176 1.013 -4117
C7–H14 0.953 1.084 6396
C8–H15 0.901 1.079 10651
C8–H16 1.158 1.079 -1890
C9–H17 1.114 1.079 -1082
C9–H18 0.994 1.080 3806